Geometry, calculated (isolated molecules, Å, at the energy minimum):

CN(/C=C\CF)C[N+](=O)[O-], C5H9FN2O2

Rotational constants (GHz): 1.773, 0.964, 0.750

19
CN(/C=C\CF)C[N+](=O)[O-]
H 0.536 -2.287 -0.312
C -0.623 -0.004 1.073
H 0.641 1.213 -1.564
O -0.003 2.288 1.101
C 0.571 0.289 -1.002
H 2.206 -2.612 -0.834
H -2.683 0.541 -0.365
H 0.183 -0.631 1.439
N -0.651 0.088 -0.332
H 2.504 -0.274 -1.499
O -0.568 1.358 2.980
C 1.598 -0.568 -0.991
H -1.890 0.575 -1.936
C 1.554 -1.901 -0.333
N -0.377 1.346 1.777
F 1.992 -1.831 0.999
H -1.640 1.913 -0.793
C -1.774 0.832 -0.887
H -1.575 -0.335 1.479

CN(/C=C/CF)C[SiH3], C5H12FNSi

Rotational constants (GHz): 2.660, 0.738, 0.650

20
CN(/C=C/CF)C[SiH3]
C -1.500 0.383 -1.094
H -0.198 -2.449 0.149
C 0.876 -0.384 1.603
C 1.425 0.351 2.765
Si -0.370 1.186 -2.386
H -2.010 1.173 -0.540
H -1.191 2.026 -3.282
H 0.806 1.213 3.013
H 0.709 -1.584 -1.101
H 1.332 -1.328 1.344
H 0.641 2.020 -1.709
H -0.564 1.084 1.179
H -2.283 -0.192 -1.592
C -0.159 0.116 0.903
N -0.830 -0.489 -0.131
H -0.957 -2.114 -1.411
C -0.283 -1.719 -0.654
H 0.314 0.155 -3.190
H 1.528 -0.281 3.646
F 2.713 0.833 2.489

CN(/C=C\CF)C[SiH3], C5H12FNSi

Rotational constants (GHz): 1.898, 1.220, 0.829

20
CN(/C=C\CF)C[SiH3]
H 0.328 -1.234 3.207
H 2.667 -1.288 -1.932
H -2.417 1.027 -1.337
H -1.044 2.117 -1.642
N -0.635 0.433 -0.426
H 0.956 -2.440 -0.681
C -1.346 1.070 -1.517
C 0.805 0.316 -0.669
H 0.612 -1.390 1.467
Si 1.238 -1.287 -1.557
H 0.421 -1.411 -2.781
C 0.471 -0.682 2.281
F 1.694 0.006 2.428
H 1.131 1.174 -1.270
H -2.056 1.216 0.837
C -0.670 0.232 2.035
C -1.132 0.648 0.838
H -1.139 0.542 -2.446
H 1.349 0.387 0.271
H -1.232 0.564 2.895

CN(/C=C/CF)Cc1ccc(C(F)(F)F)cc1, C12H13F4N

Rotational constants (GHz): 0.801, 0.195, 0.169

30
CN(/C=C/CF)Cc1ccc(C(F)(F)F)cc1
N -0.154 2.050 0.310
C 1.277 2.122 0.121
H 1.765 2.071 1.093
F 1.170 -4.988 1.909
H 1.534 3.069 -0.349
H -1.394 3.628 -3.690
H -0.804 -0.404 -0.845
F 0.195 -5.046 -0.013
F -1.536 1.664 -4.030
C 0.582 -2.928 0.931
H 0.528 -0.447 3.225
C -0.570 2.526 -2.041
C -0.614 1.180 1.375
C -0.373 -0.928 -0.002
H -2.013 2.069 -0.587
H -0.125 -2.759 -1.090
H -0.232 1.555 2.326
C -0.197 -0.267 1.216
C 0.378 -0.954 2.280
F 2.238 -4.395 0.138
H 1.208 -2.811 2.977
H 1.657 1.307 -0.505
C 1.043 -4.342 0.746
C -1.574 2.724 -3.110
H -1.702 1.251 1.412
H -2.584 2.756 -2.702
H 0.474 2.633 -2.300
C 0.014 -2.252 -0.146
C 0.765 -2.283 2.146
C -0.956 2.200 -0.795

CN(/C=C/CF)Cc1ccc(N)cc1, C11H15FN2

Rotational constants (GHz): 1.144, 0.330, 0.275

29
CN(/C=C/CF)Cc1ccc(N)cc1
H -1.577 -0.373 2.860
H 1.919 -3.458 -1.916
N -1.722 -0.051 0.811
H 4.472 -0.926 -1.806
F -0.411 4.285 1.455
C 2.063 -0.126 -1.340
C -1.081 -0.682 1.941
H 2.756 0.705 -1.372
C 2.504 -1.404 -1.695
H -1.170 -1.761 1.840
H -0.018 -0.424 2.013
C 0.283 -2.240 -1.247
N 3.810 -1.604 -2.145
C -1.637 3.621 1.628
H -2.134 -0.156 -1.205
H -2.206 1.724 -0.120
C -1.593 -0.744 -0.462
C -1.784 1.318 0.794
H -0.977 1.810 2.694
C -0.164 -0.970 -0.899
C 0.750 0.084 -0.948
C -1.432 2.164 1.780
H -2.245 3.844 0.751
H -0.404 -3.077 -1.205
H -2.096 -1.710 -0.385
H 4.152 -2.542 -2.020
C 1.596 -2.461 -1.645
H -2.096 4.073 2.506
H 0.439 1.082 -0.665

CN(/C=C\CF)Cc1ccc(N)cc1, C11H15FN2

Rotational constants (GHz): 1.487, 0.302, 0.281

29
CN(/C=C\CF)Cc1ccc(N)cc1
C -0.362 3.300 -0.179
H -0.899 4.238 -0.220
C 1.415 1.876 -0.942
H 0.486 4.776 -2.123
H -2.554 -0.870 0.415
C 0.746 -3.240 0.490
F -0.973 -4.567 -0.535
N -0.666 -1.303 1.128
C 0.738 3.097 -1.011
H 2.272 1.706 -1.581
H -1.516 0.290 2.156
H 0.855 -4.337 -1.323
C 0.140 -3.732 -0.770
C 0.387 -2.168 1.233
H 1.003 -1.950 2.098
H -1.939 -2.466 -0.038
C -1.670 -1.421 0.094
H -1.344 -1.002 -0.862
C -0.099 1.086 0.775
C -0.772 2.301 0.696
H 1.533 -0.054 -0.033
C -0.547 0.009 1.736
N 1.194 4.113 -1.855
H 0.156 -0.077 2.566
H -1.636 2.474 1.327
H -0.213 -2.932 -1.415
H 1.704 3.783 -2.658
H 1.563 -3.820 0.894
C 1.000 0.889 -0.062